Calculated positions (Å), displacements from the relaxed shape (Å), forces (eV/Å, ±0.009) and work on the way back, half of force times distance (eV), distorted molecules. Atoms in the order of the SMILES, hydrogens last

## CS(=O)(=O)C(=N)CC#N

Positions:
C1 2.39 0.59 -0.23
S2 0.77 0.51 -1.07
O3 0.88 -1.00 -1.80
O4 0.21 1.61 -1.54
C5 -0.32 -0.12 0.29
N6 0.17 0.06 1.48
C7 -1.66 -0.49 -0.16
C8 -2.60 -1.11 1.00
N9 -3.19 -1.26 1.97
H10 2.77 -0.02 0.29
H11 2.96 1.13 -1.03
H12 2.02 1.64 0.54
H13 -0.53 -0.45 2.09
H14 -2.20 0.32 -0.63
H15 -1.49 -1.36 -0.96

Displacements:
C1 0.12 -0.20 0.00
S2 0.01 0.15 -0.05
O3 -0.07 -0.21 0.05
O4 0.05 0.07 0.04
C5 -0.01 0.03 -0.03
N6 0.02 0.21 -0.01
C7 0.03 0.04 0.02
C8 -0.06 -0.16 0.07
N9 -0.05 0.00 0.11
H10 0.11 0.07 0.01
H11 0.04 0.04 0.02
H12 -0.08 0.04 0.09
H13 0.01 0.02 -0.08
H14 -0.07 -0.01 0.06
H15 0.11 -0.03 -0.05

Forces:
C1 -7.38 15.40 -6.74
S2 3.95 -18.08 4.11
O3 -0.43 6.21 1.76
O4 -3.34 9.26 -4.60
C5 2.32 2.48 1.45
N6 -1.90 -2.07 -1.01
C7 -1.82 -4.49 0.00
C8 2.76 2.19 -2.92
N9 -0.66 -0.52 0.86
H10 4.74 -9.38 6.75
H11 0.11 -0.92 0.88
H12 1.49 -3.09 -1.92
H13 0.79 0.99 0.06
H14 -0.06 0.18 -0.07
H15 -0.58 1.86 1.39

Work:
C1 1.98
S2 1.44
O3 0.59
O4 -0.15
C5 0.00
N6 0.23
C7 0.12
C8 0.36
N9 -0.06
H10 0.03
H11 0.01
H12 0.21
H13 -0.01
H14 0.00
H15 0.09

Sum of the work: 4.84 eV. Energy above the relaxed shape: 5.05 eV

## CC(C)(C)C(=C=O)CCCO

Positions:
C1 -0.19 1.31 2.33
C2 -0.05 0.07 1.45
C3 -1.44 -0.54 1.23
C4 0.86 -0.94 2.14
C5 0.55 0.44 0.09
C6 0.73 1.71 -0.21
O7 0.87 2.83 -0.51
C8 0.96 -0.62 -0.90
C9 0.89 -0.18 -2.36
C10 -0.52 0.12 -2.82
O11 -1.29 -1.07 -2.64
H12 -0.63 1.03 3.29
H13 0.78 1.76 2.52
H14 -0.84 2.05 1.87
H15 -2.11 0.19 0.79
H16 -1.40 -1.41 0.57
H17 -1.86 -0.87 2.18
H18 1.85 -0.52 2.31
H19 0.97 -1.85 1.54
H20 0.35 -1.28 3.30
H21 1.97 -0.97 -0.68
H22 0.29 -1.48 -0.77
H23 1.51 0.70 -2.53
H24 1.30 -0.98 -2.99
H25 -0.51 0.41 -3.87
H26 -0.94 0.94 -2.24
H27 -2.20 -0.88 -2.90

Displacements:
C1 0.00 0.00 0.00
C2 0.00 0.00 0.00
C3 0.00 0.00 0.00
C4 0.00 0.00 0.00
C5 0.00 0.00 0.00
C6 0.00 0.00 0.00
O7 0.00 0.00 0.00
C8 0.00 0.00 0.00
C9 0.00 0.00 0.00
C10 0.00 0.00 0.00
O11 0.00 0.00 0.00
H12 0.00 0.00 0.00
H13 0.00 0.00 0.00
H14 0.00 0.00 0.00
H15 0.00 0.00 0.00
H16 0.00 0.00 0.00
H17 0.00 0.00 0.00
H18 0.00 0.00 0.00
H19 0.00 0.00 0.00
H20 -0.08 -0.05 0.20
H21 0.00 0.00 0.00
H22 0.00 0.00 0.00
H23 0.00 0.00 0.00
H24 0.00 0.00 0.00
H25 0.00 0.00 0.00
H26 0.00 0.00 0.00
H27 0.00 0.00 0.00

Forces:
C1 -0.01 -0.01 -0.01
C2 -0.11 -0.04 0.24
C3 -0.01 -0.03 0.00
C4 -1.38 -0.79 2.87
C5 0.04 -0.01 0.02
C6 0.01 -0.04 0.03
O7 0.00 0.02 -0.01
C8 -0.04 -0.02 -0.02
C9 0.00 0.04 -0.01
C10 0.02 -0.01 0.05
O11 0.02 0.01 0.00
H12 0.01 -0.01 -0.02
H13 0.01 0.00 0.01
H14 0.00 0.01 -0.01
H15 -0.01 0.02 -0.01
H16 0.00 0.00 0.01
H17 0.02 0.01 -0.01
H18 -0.04 -0.03 0.19
H19 -0.09 -0.07 0.18
H20 1.57 0.97 -3.44
H21 0.03 -0.01 0.00
H22 0.01 0.00 0.00
H23 -0.01 -0.02 0.00
H24 0.00 -0.01 0.00
H25 0.00 0.01 -0.02
H26 0.00 -0.01 -0.01
H27 -0.03 0.00 -0.01

Work:
C1 0.00
C2 0.00
C3 0.00
C4 0.00
C5 0.00
C6 0.00
O7 0.00
C8 0.00
C9 0.00
C10 0.00
O11 0.00
H12 0.00
H13 0.00
H14 0.00
H15 0.00
H16 0.00
H17 0.00
H18 0.00
H19 0.00
H20 0.43
H21 0.00
H22 0.00
H23 0.00
H24 0.00
H25 0.00
H26 0.00
H27 0.00

Sum of the work: 0.43 eV. Energy above the relaxed shape: 0.52 eV